Bond dissociation enthalpies (calculated, gas phase, 298.15 K, ±0.5 kcal/mol)

O=Cc1ccc(C2CC2)cc1:

| bond | radicals formed | bond dissociation enthalpy (kcal/mol) |
| --- | --- | --- |
| C-H | O=[C]c1ccc(C2CC2)cc1 + [H] (hydrogen atom) | 90.8 |
| C-H | O=Cc1ccc([C]2CC2)cc1 + [H] (hydrogen atom) | 96.6 |
| C-C | [CH]=O (formyl radical) + [c]1ccc(C2CC2)cc1 | 100.2 |
| C-H | O=Cc1ccc(C2[CH]C2)cc1 + [H] (hydrogen atom) | 108.4 |
| C-H | O=Cc1c[c]c(C2CC2)cc1 + [H] (hydrogen atom) | 112.4 |
| C-H | O=Cc1[c]cc(C2CC2)cc1 + [H] (hydrogen atom) | 113.2 |
| C-C | O=Cc1cc[c]cc1 + [CH]1CC1 | 113.4 |

OCCCCc1ccncc1:

| bond | radicals formed | bond dissociation enthalpy (kcal/mol) |
| --- | --- | --- |
| C-C | [CH2]CCO + [CH2]c1ccncc1 | 78.6 |
| C-C | [CH2]O + [CH2]CCc1ccncc1 | 86.6 |
| C-H | OCCC[CH]c1ccncc1 + [H] (hydrogen atom) | 87.5 |
| C-C | [CH2]CO + [CH2]Cc1ccncc1 | 90.1 |
| C-O | [OH] (hydroxyl radical) + [CH2]CCCc1ccncc1 | 94.1 |
| C-H | O[CH]CCCc1ccncc1 + [H] (hydrogen atom) | 95.1 |
| C-H | OCC[CH]Cc1ccncc1 + [H] (hydrogen atom) | 98.8 |
| C-H | OC[CH]CCc1ccncc1 + [H] (hydrogen atom) | 99.7 |
| C-C | [CH2]CCCO + [c]1ccncc1 | 103.2 |
| O-H | [O]CCCCc1ccncc1 + [H] (hydrogen atom) | 104.9 |
| C-H | OCCCCc1c[c]ncc1 + [H] (hydrogen atom) | 107.1 |
| C-H | OCCCCc1[c]cncc1 + [H] (hydrogen atom) | 113.1 |